Electron affinities of radicals, calculated (isolated molecules, 298.15 K, ±0.02 eV)

radical: anion, electron affinity (eV)
[NH]CCC(=O)OCBr: [NH-]CCC(=O)OCBr, 1.135
NC[CH]C(=O)OCBr: NC[CH-]C(=O)OCBr, 2.315